**Calculated conformers (gas phase, atoms numbered as in the SMILES, hydrogens last, from a machine-learned potential, ±0.4 kJ/mol)**

O=C(O)C/C=C/c1cccc(O)c1:

conformer	shape	energy above the lowest (kJ/mol)
1	O1-C2-O3-H14 1°; O1-C2-C4-C5 15°; C2-C4-C5-C6 131°; C5-C6-C7-C8 -162°; C10-C11-O12-H22 -179°	0.00
2	O1-C2-O3-H14 0°; O1-C2-C4-C5 13°; C2-C4-C5-C6 131°; C5-C6-C7-C8 11°; C10-C11-O12-H22 0°	0.85
3	O1-C2-O3-H14 0°; O1-C2-C4-C5 14°; C2-C4-C5-C6 129°; C5-C6-C7-C8 -166°; C10-C11-O12-H22 0°	1.17
4	O1-C2-O3-H14 -1°; O1-C2-C4-C5 120°; C2-C4-C5-C6 -117°; C5-C6-C7-C8 -173°; C10-C11-O12-H22 0°	2.13

O=C(O)C/C=C\c1cccc(O)c1:

conformer	shape	energy above the lowest (kJ/mol)
1	O1-C2-O3-H14 1°; O1-C2-C4-C5 -105°; C2-C4-C5-C6 104°; C5-C6-C7-C8 142°; C10-C11-O12-H22 -179°	0.00
2	O1-C2-O3-H14 -1°; O1-C2-C4-C5 105°; C2-C4-C5-C6 -106°; C5-C6-C7-C8 40°; C10-C11-O12-H22 0°	4.94
3	O1-C2-O3-H14 -1°; O1-C2-C4-C5 -24°; C2-C4-C5-C6 106°; C5-C6-C7-C8 -47°; C10-C11-O12-H22 0°	7.31

C=Cc1ccc2ccnnc2c1:

conformer	shape	energy above the lowest (kJ/mol)
1	C1-C2-C3-C4 0°	0.00
2	C1-C2-C3-C4 -180°	3.52

CCCN(C)/C=C/COC:

conformer	shape	energy above the lowest (kJ/mol)
1	C1-C2-C3-N4 -61°; C2-C3-N4-C5 -63°; C3-N4-C6-C7 -158°; C6-C7-C8-O9 -119°; C7-C8-O9-C10 68°	0.00
2	C1-C2-C3-N4 178°; C2-C3-N4-C5 68°; C3-N4-C6-C7 151°; C6-C7-C8-O9 -111°; C7-C8-O9-C10 70°	0.45
3	C1-C2-C3-N4 -61°; C2-C3-N4-C5 -62°; C3-N4-C6-C7 -157°; C6-C7-C8-O9 111°; C7-C8-O9-C10 -69°	0.58
4	C1-C2-C3-N4 178°; C2-C3-N4-C5 69°; C3-N4-C6-C7 151°; C6-C7-C8-O9 117°; C7-C8-O9-C10 176°	2.35
5	C1-C2-C3-N4 61°; C2-C3-N4-C5 62°; C3-N4-C6-C7 157°; C6-C7-C8-O9 -108°; C7-C8-O9-C10 -176°	2.85

CCCN(C)/C=C\COC:

conformer	shape	energy above the lowest (kJ/mol)
1	C1-C2-C3-N4 179°; C2-C3-N4-C5 72°; C3-N4-C6-C7 156°; C6-C7-C8-O9 83°; C7-C8-O9-C10 176°	0.00
2	C1-C2-C3-N4 61°; C2-C3-N4-C5 71°; C3-N4-C6-C7 171°; C6-C7-C8-O9 -81°; C7-C8-O9-C10 -177°	3.02
3	C1-C2-C3-N4 62°; C2-C3-N4-C5 66°; C3-N4-C6-C7 159°; C6-C7-C8-O9 -123°; C7-C8-O9-C10 70°	3.42
4	C1-C2-C3-N4 -175°; C2-C3-N4-C5 -73°; C3-N4-C6-C7 12°; C6-C7-C8-O9 -142°; C7-C8-O9-C10 73°	4.68
5	C1-C2-C3-N4 61°; C2-C3-N4-C5 66°; C3-N4-C6-C7 156°; C6-C7-C8-O9 -144°; C7-C8-O9-C10 -179°	6.43

C[C@@H](CCCc1ccccc1)c1ccccc1:

conformer	shape	energy above the lowest (kJ/mol)
1	C1-C2-C3-C4 -177°; C2-C3-C4-C5 -175°; C3-C4-C5-C6 61°; C4-C5-C6-C7 63°; C1-C2-C12-C13 117°	0.00
2	C1-C2-C3-C4 -176°; C2-C3-C4-C5 179°; C3-C4-C5-C6 -64°; C4-C5-C6-C7 106°; C1-C2-C12-C13 117°	1.68
3	C1-C2-C3-C4 -174°; C2-C3-C4-C5 -180°; C3-C4-C5-C6 -179°; C4-C5-C6-C7 97°; C1-C2-C12-C13 -59°	2.16
4	C1-C2-C3-C4 -58°; C2-C3-C4-C5 -58°; C3-C4-C5-C6 -55°; C4-C5-C6-C7 115°; C1-C2-C12-C13 141°	4.95